Conformers, calculated (isolated molecules, atoms numbered as in the SMILES, hydrogens last, machine-learned potential, ±0.4 kJ/mol):

C1=C[C@H](Oc2ccccc2)[C@@H](c2cccs2)CC1

conformer	shape	relative energy (kJ/mol)
1	C2-C3-O4-C5 82°; C3-O4-C5-C6 175°; C3-C11-C12-C13 -102°	0.0
2	C2-C3-O4-C5 159°; C3-O4-C5-C6 1°; C3-C11-C12-C13 -133°	0.3
3	C2-C3-O4-C5 127°; C3-O4-C5-C6 -158°; C3-C11-C12-C13 -89°	0.8
4	C2-C3-O4-C5 76°; C3-O4-C5-C6 -178°; C3-C11-C12-C13 31°	4.7

N#C[C@](O)(Cc1ccco1)C(F)(F)F

conformer	shape	relative energy (kJ/mol)
1	C2-C3-O4-H15 -81°; C2-C3-C5-C6 58°; C3-C5-C6-C7 -115°; C2-C3-C11-F12 58°	0.0
2	C2-C3-O4-H15 -161°; C2-C3-C5-C6 -178°; C3-C5-C6-C7 120°; C2-C3-C11-F12 -171°	3.7
3	C2-C3-O4-H15 51°; C2-C3-C5-C6 54°; C3-C5-C6-C7 81°; C2-C3-C11-F12 -64°	4.8
4	C2-C3-O4-H15 59°; C2-C3-C5-C6 -59°; C3-C5-C6-C7 83°; C2-C3-C11-F12 51°	4.9
5	C2-C3-O4-H15 58°; C2-C3-C5-C6 -180°; C3-C5-C6-C7 -79°; C2-C3-C11-F12 61°	9.7

C=CO[C@H](/C=C/c1ccc(OC)cc1)CC(=O)O

conformer	shape	relative energy (kJ/mol)
1	C1-C2-O3-C4 1°; C2-O3-C4-C5 -77°; O3-C4-C5-C6 134°; C5-C6-C7-C8 -3°; C9-C10-O11-C12 179°	0.0
2	C1-C2-O3-C4 8°; C2-O3-C4-C5 -82°; O3-C4-C5-C6 -7°; C5-C6-C7-C8 7°; C9-C10-O11-C12 -180°	0.5
3	C1-C2-O3-C4 1°; C2-O3-C4-C5 -161°; O3-C4-C5-C6 134°; C5-C6-C7-C8 179°; C9-C10-O11-C12 -1°	0.5
4	C1-C2-O3-C4 7°; C2-O3-C4-C5 -82°; O3-C4-C5-C6 -9°; C5-C6-C7-C8 165°; C9-C10-O11-C12 180°	1.8
5	C1-C2-O3-C4 1°; C2-O3-C4-C5 -156°; O3-C4-C5-C6 -129°; C5-C6-C7-C8 5°; C9-C10-O11-C12 179°	4.0

C=CO[C@H](/C=C\c1ccc(OC)cc1)CC(=O)O

conformer	shape	relative energy (kJ/mol)
1	C1-C2-O3-C4 1°; C2-O3-C4-C5 -78°; O3-C4-C5-C6 134°; C5-C6-C7-C8 36°; C9-C10-O11-C12 179°	0.0
2	C1-C2-O3-C4 0°; C2-O3-C4-C5 -78°; O3-C4-C5-C6 132°; C5-C6-C7-C8 38°; C9-C10-O11-C12 179°	0.0
3	C1-C2-O3-C4 1°; C2-O3-C4-C5 -78°; O3-C4-C5-C6 131°; C5-C6-C7-C8 -143°; C9-C10-O11-C12 0°	1.2
4	C1-C2-O3-C4 2°; C2-O3-C4-C5 -160°; O3-C4-C5-C6 101°; C5-C6-C7-C8 145°; C9-C10-O11-C12 -2°	5.0
5	C1-C2-O3-C4 0°; C2-O3-C4-C5 -160°; O3-C4-C5-C6 146°; C5-C6-C7-C8 121°; C9-C10-O11-C12 0°	6.1

CCOc1nonc1[C@](OC)(C(=O)O)C(F)(F)F

conformer	shape	relative energy (kJ/mol)
1	C1-C2-O3-C4 -178°; C2-O3-C4-N5 -7°; N7-C8-C9-O10 -109°; C8-C9-O10-C11 55°; C8-C9-C12-O13 -47°; hydrogen bond O14-H···O10 1.88 Å	0.0
2	C1-C2-O3-C4 -179°; C2-O3-C4-N5 2°; N7-C8-C9-O10 -9°; C8-C9-O10-C11 -70°; C8-C9-C12-O13 18°	7.3
3	C1-C2-O3-C4 79°; C2-O3-C4-N5 2°; N7-C8-C9-O10 -88°; C8-C9-O10-C11 -51°; C8-C9-C12-O13 128°	7.6
4	C1-C2-O3-C4 -78°; C2-O3-C4-N5 -4°; N7-C8-C9-O10 -89°; C8-C9-O10-C11 -51°; C8-C9-C12-O13 129°	7.7
5	C1-C2-O3-C4 -179°; C2-O3-C4-N5 -2°; N7-C8-C9-O10 -13°; C8-C9-O10-C11 -67°; C8-C9-C12-O13 -144°	11.0

CN(C[SiH3])C(=O)COc1ccccc1

conformer	shape	relative energy (kJ/mol)
1	C1-N2-C3-Si4 90°; C1-N2-C5-O6 176°; N2-C5-C7-O8 -47°; C5-C7-O8-C9 -61°; C7-O8-C9-C10 -8°	0.0
2	C1-N2-C3-Si4 -88°; C1-N2-C5-O6 174°; N2-C5-C7-O8 -44°; C5-C7-O8-C9 -64°; C7-O8-C9-C10 177°	1.0
3	C1-N2-C3-Si4 -76°; C1-N2-C5-O6 0°; N2-C5-C7-O8 -49°; C5-C7-O8-C9 -74°; C7-O8-C9-C10 9°	2.9
4	C1-N2-C3-Si4 78°; C1-N2-C5-O6 -1°; N2-C5-C7-O8 -50°; C5-C7-O8-C9 -67°; C7-O8-C9-C10 179°	5.8